Calculated heats of reaction (gas phase, 298.15 K, from a machine-learned potential, ±0.04 eV)

{"reaction": "CC(Oc1ncnc(N)n1)S(N)(=O)=O + nitric acid (O[N+](=O)[O-]) = CC(Oc1nc(N)nc([N+](=O)[O-])n1)S(N)(=O)=O + water (O)", "type": "nitration of the aromatic ring with nitric acid", "delta_h_ev": -1.053}
{"reaction": "CC(Oc1ncnc(N)n1)S(N)(=O)=O + chlorine (ClCl) = Nc1ncnc(OC(CCl)S(N)(=O)=O)n1 + hydrogen chloride (Cl)", "type": "chlorination of a saturated carbon", "delta_h_ev": -1.091}
{"reaction": "CC(Oc1ncnc(N)n1)S(N)(=O)=O + chlorine (ClCl) = CC(Oc1nc(N)nc(Cl)n1)S(N)(=O)=O + hydrogen chloride (Cl)", "type": "chlorination of the aromatic ring", "delta_h_ev": -1.317}
{"reaction": "CC(Oc1ncnc(N)n1)S(N)(=O)=O + methane (C) = ethane (CC) + Nc1ncnc(OCS(N)(=O)=O)n1", "type": "exchange of groups with methane", "delta_h_ev": 0.370}
{"reaction": "CC(Oc1ncnc(N)n1)S(N)(=O)=O + chlorine (ClCl) = CC(Cl)(Oc1ncnc(N)n1)S(N)(=O)=O + hydrogen chloride (Cl)", "type": "chlorination of a saturated carbon", "delta_h_ev": -1.125}